## Bonds broken and formed, calculated (isolated molecules, 298.15 K, bond dissociation enthalpies in kcal/mol, machine-learned potential, ±0.5 kcal/mol)

CC(=O)c1coc(C(=O)O)n1 + S (hydrogen sulfide) → CC(=O)c1coc(S)n1 + O=CO (formic acid)
Broken: C-C in CC(=O)c1coc(C(=O)O)n1 107.6, S-H in S (hydrogen sulfide) 90.9
Formed: C-S in CC(=O)c1coc(S)n1 94.0, C-H in O=CO (formic acid) 98.4
ΔH = 198.5 - 192.4 = 6.1 kcal/mol